# Bond lengths and angles of O=C(Nc1ccc2[nH]cnc2c1)[C@@]12CCCCC[C@@H]1CCO2, computed (gas phase, atoms numbered as in the SMILES, hydrogens last)

bond: length (Å)
O1=C2: 1.220
C2-N3: 1.355
N3-C4: 1.408
C4:C5: 1.411
C5:C6: 1.386
C6:C7: 1.390
C7:N8: 1.380
N8:C9: 1.368
C9:N10: 1.305
N10:C11: 1.388
C11:C12: 1.393
C2-C13: 1.544
C13-C14: 1.530
C14-C15: 1.526
C15-C16: 1.528
C16-C17: 1.529
C17-C18: 1.529
C18-C19: 1.528
C19-C20: 1.531
C20-C21: 1.523
C21-O22: 1.437
C12:C4: 1.389
C19-C13: 1.535
C11:C7: 1.402
O22-C13: 1.434
N3-H23: 1.009
C5-H24: 1.077
C6-H25: 1.081
N8-H26: 1.002
C9-H27: 1.077
C12-H28: 1.082
C14-H29: 1.091
C14-H30: 1.093
C15-H31: 1.091
C15-H32: 1.091
C16-H33: 1.092
C16-H34: 1.092
C17-H35: 1.091
C17-H36: 1.093
C18-H37: 1.094
C18-H38: 1.092
C19-H39: 1.089
C20-H40: 1.089
C20-H41: 1.090
C21-H42: 1.090
C21-H43: 1.091

angle: value (degrees)
O1-C2-N3: 125.9
O1-C2-C13: 120.7
N3-C2-C13: 113.4
C2-N3-C4: 129.2
N3-C4-C5: 121.8
N3-C4-C12: 116.9
C5-C4-C12: 121.2
C4-C5-C6: 120.8
C5-C6-C7: 117.7
C6-C7-N8: 133.3
C6-C7-C11: 122.0
N8-C7-C11: 104.7
C7-N8-C9: 106.6
N8-C9-N10: 113.8